Computed reaction energies (gas phase, 298.15 K, ±0.6 kcal/mol)

reaction	type	reaction enthalpy (kcal/mol)
CC(=N)c1ccco1 + methane (C) = ethane (CC) + N=Cc1ccco1	exchange of groups with methane	8.5
CC(=N)c1ccco1 + methane (C) = CC=N + 2-methylfuran (Cc1ccco1)	exchange of groups with methane	9.3